Vibrations (computed, gas phase, harmonic):

**OCCc1nn[nH]c1F, C4H6FN3O**

Harmonic vibrations (cm^-1): 30, 152, 175, 218, 296, 350, 423, 536, 544, 576, 638, 683, 720, 747, 880, 949, 1011, 1075, 1084, 1104, 1181, 1229, 1250, 1264, 1335, 1374, 1381, 1402, 1460, 1481, 1516, 1545, 1688, 3009, 3048, 3096, 3104, 3668, 3749
Zero-point energy: 71.4 kcal/mol
Entropy at 298.15 K (vibrations below 60 cm^-1 counted as 60): 369.0 J/(mol K)
Rotational constants (GHz): 3.126, 1.178, 0.881

**OCCc1nnc(CCl)n1C(F)F, C6H8ClF2N3O**

Harmonic vibrations (cm^-1): 31, 45, 70, 85, 121, 136, 159, 181, 242, 268, 349, 376, 444, 490, 514, 576, 608, 635, 684, 712, 763, 771, 865, 891, 932, 958, 1061, 1077, 1084, 1111, 1130, 1138, 1180, 1225, 1251, 1282, 1298, 1360, 1379, 1398, 1409, 1448, 1462, 1470, 1483, 1495, 1512, 1570, 1586, 3030, 3054, 3098, 3101, 3111, 3158, 3177, 3757
Zero-point energy: 96.9 kcal/mol
Entropy at 298.15 K (vibrations below 60 cm^-1 counted as 60): 472.2 J/(mol K)
Rotational constants (GHz): 1.124, 0.451, 0.361

**OCCc1nnc2c(n1)CCC[C@H]2/C=N/O, C10H14N4O2**

Harmonic vibrations (cm^-1): 29, 40, 64, 84, 120, 163, 173, 182, 215, 265, 300, 304, 342, 364, 403, 406, 420, 464, 480, 534, 546, 589, 605, 637, 700, 737, 743, 809, 858, 883, 895, 919, 938, 960, 968, 990, 1029, 1065, 1076, 1079, 1092, 1110, 1132, 1183, 1209, 1218, 1224, 1244, 1274, 1280, 1290, 1308, 1326, 1344, 1368, 1380, 1391, 1403, 1416, 1437, 1446, 1453, 1465, 1472, 1498, 1505, 1511, 1568, 1585, 1700, 2996, 3019, 3030, 3037, 3046, 3054, 3092, 3097, 3103, 3104, 3111, 3154, 3760, 3844
Zero-point energy: 153.9 kcal/mol
Entropy at 298.15 K (vibrations below 60 cm^-1 counted as 60): 506.0 J/(mol K)
Rotational constants (GHz): 0.854, 0.304, 0.237